**Conformers (computed, gas phase, atoms numbered as in the SMILES, hydrogens last, ±0.4 kJ/mol)**

Fc1ccc(/C=C\C2CC2)cc1

{"conformer": "1", "shape": "C4-C5-C6-C7 146°; C6-C7-C8-C9 131°", "relative_energy_kj_per_mol": 0.0}
{"conformer": "2", "shape": "C4-C5-C6-C7 -151°; C6-C7-C8-C9 49°", "relative_energy_kj_per_mol": 6.0}
{"conformer": "3", "shape": "C4-C5-C6-C7 148°; C6-C7-C8-C9 -115°", "relative_energy_kj_per_mol": 6.1}

Fc1ccc(/C=C/[C@@H]2C[C@@H]2[C@H]2CO2)cc1

{"conformer": "1", "shape": "C4-C5-C6-C7 163°; C6-C7-C8-C9 -24°; C9-C10-C11-C12 126°", "relative_energy_kj_per_mol": 0.0}
{"conformer": "2", "shape": "C4-C5-C6-C7 171°; C6-C7-C8-C9 -21°; C9-C10-C11-C12 124°", "relative_energy_kj_per_mol": 0.2}
{"conformer": "3", "shape": "C4-C5-C6-C7 167°; C6-C7-C8-C9 116°; C9-C10-C11-C12 127°", "relative_energy_kj_per_mol": 1.8}
{"conformer": "4", "shape": "C4-C5-C6-C7 166°; C6-C7-C8-C9 -24°; C9-C10-C11-C12 -4°", "relative_energy_kj_per_mol": 4.6}
{"conformer": "5", "shape": "C4-C5-C6-C7 6°; C6-C7-C8-C9 115°; C9-C10-C11-C12 -9°", "relative_energy_kj_per_mol": 10.2}

Fc1ccc(/C=C/[C@@H]2C[C@H]2[C@@H]2CO2)cc1

{"conformer": "1", "shape": "C4-C5-C6-C7 174°; C6-C7-C8-C9 -146°; C9-C10-C11-C12 116°", "relative_energy_kj_per_mol": 0.0}
{"conformer": "2", "shape": "C4-C5-C6-C7 177°; C6-C7-C8-C9 -18°; C9-C10-C11-C12 116°", "relative_energy_kj_per_mol": 5.0}
{"conformer": "3", "shape": "C4-C5-C6-C7 12°; C6-C7-C8-C9 -16°; C9-C10-C11-C12 115°", "relative_energy_kj_per_mol": 5.4}
{"conformer": "4", "shape": "C4-C5-C6-C7 15°; C6-C7-C8-C9 41°; C9-C10-C11-C12 116°", "relative_energy_kj_per_mol": 7.4}
{"conformer": "5", "shape": "C4-C5-C6-C7 -164°; C6-C7-C8-C9 97°; C9-C10-C11-C12 -122°", "relative_energy_kj_per_mol": 8.4}

Fc1ccc(/C=C\[C@@H]2C[C@@H]2[C@H]2CO2)cc1

{"conformer": "1", "shape": "C4-C5-C6-C7 142°; C6-C7-C8-C9 -177°; C9-C10-C11-C12 129°", "relative_energy_kj_per_mol": 0.0}
{"conformer": "2", "shape": "C4-C5-C6-C7 -38°; C6-C7-C8-C9 -163°; C9-C10-C11-C12 -111°", "relative_energy_kj_per_mol": 1.8}
{"conformer": "3", "shape": "C4-C5-C6-C7 149°; C6-C7-C8-C9 -49°; C9-C10-C11-C12 128°", "relative_energy_kj_per_mol": 4.4}
{"conformer": "4", "shape": "C4-C5-C6-C7 145°; C6-C7-C8-C9 -165°; C9-C10-C11-C12 10°", "relative_energy_kj_per_mol": 4.7}

Fc1ccc(/C=C/[C@@H]2C[C@H]2[SiH3])cc1

{"conformer": "1", "shape": "C4-C5-C6-C7 -12°; C6-C7-C8-C9 -148°", "relative_energy_kj_per_mol": 0.0}
{"conformer": "2", "shape": "C4-C5-C6-C7 -15°; C6-C7-C8-C9 -19°", "relative_energy_kj_per_mol": 5.8}
{"conformer": "3", "shape": "C4-C5-C6-C7 -166°; C6-C7-C8-C9 -19°", "relative_energy_kj_per_mol": 6.4}

Fc1ccc(/C=C\[C@@H]2C[C@@H]2[SiH3])cc1

{"conformer": "1", "shape": "C4-C5-C6-C7 144°; C6-C7-C8-C9 -166°", "relative_energy_kj_per_mol": 0.0}
{"conformer": "2", "shape": "C4-C5-C6-C7 -147°; C6-C7-C8-C9 130°", "relative_energy_kj_per_mol": 4.3}
{"conformer": "3", "shape": "C4-C5-C6-C7 148°; C6-C7-C8-C9 -46°", "relative_energy_kj_per_mol": 5.7}
{"conformer": "4", "shape": "C4-C5-C6-C7 146°; C6-C7-C8-C9 -45°", "relative_energy_kj_per_mol": 5.7}
{"conformer": "5", "shape": "C4-C5-C6-C7 52°; C6-C7-C8-C9 160°", "relative_energy_kj_per_mol": 10.0}